Calculated reaction thermochemistry (gas phase, 298.15 K, machine-learned potential, ±3 kJ/mol)

reaction,heat of reaction (kJ/mol)
NNC1CCCNCC1 + ClCl → NNC1CCNCCC1Cl + Cl,-134
NNC1CCCNCC1 + ClCl → NNC1CCNC(Cl)CC1 + Cl,-155
NNC1CCCSCC1 + ClCl → NNC1CCCSCC1Cl + Cl,-126
NNC1CCCSCC1 + OO → NNC1CCCS(=O)CC1 + O,-211
NNC1CCOC1 + ClCl → NNC1(Cl)CCOC1 + Cl,-149
NNC1CCOC1 + ClCl → NNC1CCOC1Cl + Cl,-144
NNC1CCOCC1 + ClCl → NNC1CCOCC1Cl + Cl,-136
NNC1CCOCC1 + ClCl → NNC1(Cl)CCOCC1 + Cl,-161
NNC1CCSC1NO + ClCl → NNC1(Cl)CCSC1NO + Cl,-147
NNC1CCSC1NO + ClCl → NNC1C(Cl)CSC1NO + Cl,-128
NNC1CCSCC1 + ClCl → NNC1CCSC(Cl)C1 + Cl,-126
NNC1CCSCC1 + OO → NNC1CCS(=O)CC1 + O,-218
NNC1CCSCO1 + OO → NNC1CCS(=O)CO1 + O,-209
NNC1CCSCO1 + ClCl → NNC1OCSCC1Cl + Cl,-120